## Bond strengths of CP(C)C=NN, computed (isolated molecules, 298.15 K, ±0.018 eV)

bond	radicals formed	bond dissociation enthalpy (eV)
C-H	[CH2]P(C)C=NN + [H] (hydrogen atom)	4.232
C-H	CP(C)[C]=NN + [H] (hydrogen atom)	4.142
N-H	CP(C)C=N[NH] + [H] (hydrogen atom)	3.860
C-P	C[P]C + [CH]=NN	3.272
C-P	[CH3] (methyl radical) + C[P]C=NN	2.990
N-N	CP(C)C=[N] + [NH2] (amino radical)	2.554